Computed positions (Å), a molecule relaxed and distorted. Atoms in the order of the SMILES, hydrogens last

c1coc(COCc2cccs2)c1

0.523 eV higher:
atom x y z
C1 -1.302 -0.750 2.989
C2 -0.297 -1.596 3.318
O3 0.810 -1.342 2.575
C4 0.500 -0.305 1.745
C5 1.559 0.157 0.812
O6 1.894 -0.799 -0.184
C7 0.811 -1.143 -1.031
C8 0.278 0.018 -1.811
C9 -1.011 0.471 -1.864
C10 -1.170 1.599 -2.716
C11 0.010 1.986 -3.282
S12 1.309 0.981 -2.795
C13 -0.781 0.093 1.955
H14 -2.287 -0.729 3.422
H15 -0.211 -2.395 4.030
H16 2.488 0.338 1.349
H17 1.225 1.092 0.356
H18 1.288 -2.063 -1.823
H19 -0.014 -1.574 -0.456
H20 -1.813 0.007 -1.310
H21 -2.108 2.104 -2.891
H22 0.187 2.811 -3.952
H23 -1.285 0.888 1.434

Relaxed:
atom x y z
C1 -1.302 -0.750 2.989
C2 -0.297 -1.596 3.318
O3 0.810 -1.342 2.575
C4 0.500 -0.305 1.745
C5 1.559 0.157 0.812
O6 1.894 -0.799 -0.184
C7 0.811 -1.143 -1.031
C8 0.278 0.018 -1.811
C9 -1.011 0.471 -1.864
C10 -1.170 1.599 -2.716
C11 0.010 1.986 -3.282
S12 1.309 0.981 -2.795
C13 -0.781 0.093 1.955
H14 -2.287 -0.729 3.422
H15 -0.211 -2.395 4.030
H16 2.488 0.338 1.349
H17 1.225 1.092 0.356
H18 1.208 -1.910 -1.691
H19 -0.014 -1.574 -0.456
H20 -1.813 0.007 -1.310
H21 -2.108 2.104 -2.891
H22 0.187 2.811 -3.952
H23 -1.285 0.888 1.434